## Conformers (calculated, gas phase, atoms numbered as in the SMILES, hydrogens last, machine-learned potential, ±0.1 kcal/mol)

### C=C(C=O)N(O)[C@]1(Cl)C[C@@H](C)O1

conformer,shape,ΔE (kcal/mol)
1,C1-C2-C3-O4 -173°; C1-C2-N5-O6 -134°; C2-N5-O6-H16 -76°; C2-N5-C7-Cl8 -65°; hydrogen bond O6-H···O4 2.04 Å,0.00
2,C1-C2-C3-O4 170°; C1-C2-N5-O6 129°; C2-N5-O6-H16 102°; C2-N5-C7-Cl8 67°,1.81
3,C1-C2-C3-O4 178°; C1-C2-N5-O6 -140°; C2-N5-O6-H16 -54°; C2-N5-C7-Cl8 -59°; hydrogen bond O6-H···O4 1.90 Å,2.39
4,C1-C2-C3-O4 162°; C1-C2-N5-O6 -19°; C2-N5-O6-H16 -110°; C2-N5-C7-Cl8 -72°,3.18
5,C1-C2-C3-O4 -9°; C1-C2-N5-O6 113°; C2-N5-O6-H16 -61°; C2-N5-C7-Cl8 -62°,3.66

### C=C(CC(=O)[C@H]1C[C@]1(C#N)[N+](=O)[O-])n1cnnn1

conformer,shape,ΔE (kcal/mol)
1,C1-C2-C3-C4 101°; C2-C3-C4-O5 -92°; C3-C4-C6-C7 -176°; C7-C8-N11-O12 -32°; C1-C2-N14-C15 -22°,0.00
2,C1-C2-C3-C4 95°; C2-C3-C4-O5 -117°; C3-C4-C6-C7 -174°; C7-C8-N11-O12 152°; C1-C2-N14-C15 -24°,0.20
3,C1-C2-C3-C4 -118°; C2-C3-C4-O5 16°; C3-C4-C6-C7 172°; C7-C8-N11-O12 149°; C1-C2-N14-C15 24°,0.79
4,C1-C2-C3-C4 -118°; C2-C3-C4-O5 24°; C3-C4-C6-C7 -167°; C7-C8-N11-O12 149°; C1-C2-N14-C15 19°,0.80
5,C1-C2-C3-C4 -115°; C2-C3-C4-O5 40°; C3-C4-C6-C7 -163°; C7-C8-N11-O12 150°; C1-C2-N14-C15 -4°,0.85

### C=C(CC(=O)NC1CCCCC1)NNc1conc1Cl

conformer,shape,ΔE (kcal/mol)
1,C1-C2-C3-C4 -110°; C2-C3-C4-O5 -73°; C3-C4-N6-C7 -172°; C4-N6-C7-C8 -109°; C1-C2-N13-N14 25°; N6 on C7 axial; hydrogen bond N13-H···O5 2.21 Å,0.00
2,C1-C2-C3-C4 -118°; C2-C3-C4-O5 -54°; C3-C4-N6-C7 179°; C4-N6-C7-C8 -63°; C1-C2-N13-N14 16°; N6 on C7 equatorial; hydrogen bond N13-H···O5 2.04 Å,0.16
3,C1-C2-C3-C4 -125°; C2-C3-C4-O5 -21°; C3-C4-N6-C7 -5°; C4-N6-C7-C8 148°; C1-C2-N13-N14 13°; N6 on C7 equatorial; hydrogen bond N13-H···O5 2.01 Å,1.64
4,C1-C2-C3-C4 -108°; C2-C3-C4-O5 17°; C3-C4-N6-C7 -180°; C4-N6-C7-C8 -76°; C1-C2-N13-N14 150°; N6 on C7 axial,2.04
5,C1-C2-C3-C4 -116°; C2-C3-C4-O5 -53°; C3-C4-N6-C7 179°; C4-N6-C7-C8 -79°; C1-C2-N13-N14 15°; N6 on C7 axial; hydrogen bond N13-H···O5 2.04 Å,2.53